# Computed geometry (gas phase, Å, at the energy minimum)

38
C13H15N5O3S2
S 0.2112 -2.0492 -2.1531
C 0.4733 0.5307 -1.0790
C -1.8782 -2.6892 -0.4822
H -2.1486 -1.6377 -0.3686
C -0.1905 1.7849 -1.1575
C 2.2891 4.7127 1.9345
C -0.3741 -2.8456 -0.6670
H -0.2656 -6.0957 0.4614
O 1.8893 2.1617 0.8051
H -1.8914 -3.0283 1.6457
N 0.4509 5.3679 0.5335
H -0.3642 3.7835 -0.6818
C -0.5004 -5.0338 0.5164
C 1.3001 4.4518 0.9878
H 1.4392 7.9532 2.2080
H 1.3524 0.3282 -0.4926
H 1.1052 -4.4167 -0.8070
O -0.5945 -2.4799 -3.2593
C 0.0224 -4.3202 -0.7310
C -2.3256 -3.4800 0.7494
C 2.3604 6.0044 2.4015
H 3.0909 6.3102 3.1353
C 1.1612 3.0626 0.4323
C 1.4430 6.9212 1.8877
H -3.4080 -3.4216 0.8533
C -0.1788 -0.3574 -1.8923
N -1.2427 1.8507 -1.9531
H 0.0084 -4.6365 1.3990
N 0.1703 2.9462 -0.4896
H 0.1691 -2.3497 0.1435
H -2.4362 -5.3633 -0.0050
O 1.6364 -2.1745 -2.1907
H -2.3843 -3.0694 -1.3724
N 0.5157 6.6169 0.9826
N -1.9325 -4.8815 0.7300
S -1.4972 0.3954 -2.6581
H -0.4193 -4.7695 -1.6239
H 2.9438 3.9174 2.2572
SMILES: O=C(Nc1cc(S(=O)(=O)C2CCNCC2)sn1)c1cccnn1

39
C16H18N2OS2
O 1.6058 -2.1777 -0.0608
H 4.1479 -5.0684 2.0407
H -5.4890 4.1630 -0.2143
H 1.2098 -2.1173 2.8895
C 2.2507 -2.4334 2.9449
H 2.1889 -4.4672 3.7531
C 2.1999 -1.4045 0.6694
C -3.6930 1.5150 -2.3731
H 2.6535 -2.0860 3.8968
C -1.9862 3.1976 -3.1276
H -3.4732 4.7763 -1.4977
H 5.0683 -2.6584 1.2139
C -3.1997 2.8165 -2.3296
H -6.3597 1.8459 -0.3047
S -0.5414 3.6133 -2.1129
H -2.1669 4.1034 -3.7059
S 0.1945 -0.4154 -1.4788
N -0.5028 0.9179 -2.1701
C 3.1092 -1.8446 1.7886
N 2.0214 -0.0528 0.5396
H -3.1734 0.7741 -2.9642
H 3.6827 -0.9878 2.1446
H 1.7864 -4.3325 2.0368
C 2.4298 -3.9457 2.8282
C 3.8909 -4.0787 2.4134
H -5.2024 0.1535 -1.6907
C 4.0416 -2.9953 1.3428
C -5.4787 2.1168 -0.8696
C -3.8566 3.7648 -1.5440
C -0.0409 2.0106 -1.6069
C 1.1555 0.5027 -0.3886
H -1.6954 2.4012 -3.8086
H 1.3742 2.6394 -0.0134
H 4.5371 -3.8632 3.2675
C 0.9173 1.8382 -0.5731
C -4.8294 1.1673 -1.6484
H 2.5262 0.5706 1.1444
H 3.6856 -3.3786 0.3872
C -4.9884 3.4192 -0.8181
SMILES: O=C(Nc1cc(SCc2ccccc2)ns1)C1CCCC1

33
C12H13N5O3
H -3.6507 -1.8982 0.0121
O 0.6867 4.2327 -2.8333
C 0.6758 2.4574 -1.3895
N 3.1644 4.1386 0.5530
C 1.5491 1.0701 0.9296
H -2.2559 -1.4693 1.8964
H -2.5668 -3.1486 2.3007
N -1.8394 -2.6234 -0.7978
H -0.2730 -3.5461 1.9252
O -0.6420 2.5789 -3.2789
H -0.7217 -0.9958 -0.3863
H 2.4298 5.0759 -1.2105
C -0.7634 -3.4179 -0.2011
C 2.0764 2.3380 0.5881
H -3.4237 -3.6454 0.1901
O 0.9984 -1.4422 2.2027
C -2.9138 -2.6759 0.1998
H 3.8272 4.8215 0.8746
C 0.5948 0.5350 0.0948
H 0.1633 -3.3081 -0.7620
H -2.1329 -2.9871 -1.6944
C 2.3986 4.2312 -0.5502
N -0.0257 -0.7025 0.2951
H -1.0158 -4.4835 -0.1426
H 1.8818 0.5433 1.8076
C 1.6565 3.0574 -0.5702
C -0.6870 -2.8366 1.2152
C 0.1600 1.2368 -1.0701
N 3.0098 3.0198 1.2739
N 0.2014 3.1340 -2.5895
C 0.1960 -1.6018 1.3016
H -0.5894 0.8029 -1.7165
C -2.1687 -2.4911 1.5324
SMILES: O=C(Nc1cc([N+](=O)[O-])c2c[nH]nc2c1)[C@H]1CCNC1